# Calculated conformers (isolated molecules, atoms numbered as in the SMILES, hydrogens last, from a machine-learned potential, ±0.1 kcal/mol)

## N#CN1CC[C@@H]2[C@H](O)CS[C@H]2C1

conformer  shape               ΔE (kcal/mol)
1          C6-C7-O8-H19 -76°   0.00
2          C6-C7-O8-H19 -176°  0.09
3          C6-C7-O8-H19 -77°   4.50
4          C6-C7-O8-H19 -175°  5.02
5          C6-C7-O8-H19 78°    6.08

## N#CN1CC[C@H]2[C@H](C1)SC[C@@H]2O

conformer  shape                 ΔE (kcal/mol)
1          C10-C11-O12-H24 70°   0.00
2          C10-C11-O12-H24 70°   0.23
3          C10-C11-O12-H24 -56°  0.69
4          C10-C11-O12-H24 68°   5.82
5          C10-C11-O12-H24 -60°  6.09

## COC[C@@H]1CCCC[C@@](C(N)=O)([C@@H](C)c2nnn[nH]2)[C@@H](C#N)N1

conformer  shape                                                                                                                                                                 ΔE (kcal/mol)
1          C1-O2-C3-C4 167°; O2-C3-C4-C5 59°; C8-C9-C10-N11 -172°; C9-C10-N11-H38 179°; C8-C9-C13-C14 -66°; hydrogen bond N23-H···N16 2.26 Å                                     0.00
2          C1-O2-C3-C4 -176°; O2-C3-C4-C5 -60°; C8-C9-C10-N11 62°; C9-C10-N11-H38 178°; C8-C9-C13-C14 -163°; hydrogen bond N11-H···N16 1.95 Å; hydrogen bond N23-H···O12 2.24 Å  0.99
3          C1-O2-C3-C4 174°; O2-C3-C4-C5 62°; C8-C9-C10-N11 54°; C9-C10-N11-H38 174°; C8-C9-C13-C14 -157°; hydrogen bond N11-H···N16 2.04 Å; hydrogen bond N23-H···O12 2.18 Å    2.28
4          C1-O2-C3-C4 72°; O2-C3-C4-C5 177°; C8-C9-C10-N11 -173°; C9-C10-N11-H38 179°; C8-C9-C13-C14 -64°                                                                       2.73
5          C1-O2-C3-C4 180°; O2-C3-C4-C5 62°; C8-C9-C10-N11 56°; C9-C10-N11-H38 13°; C8-C9-C13-C14 -164°; hydrogen bond N11-H···N16 1.94 Å                                       3.14

## COC[C@@H]1CCCC[C@@](C(N)=O)([C@H](C)c2nnn[nH]2)[C@H](C#N)N1

conformer  shape                                                                                                                                                                                                 ΔE (kcal/mol)
1          C1-O2-C3-C4 180°; O2-C3-C4-C5 69°; C8-C9-C10-N11 -61°; C9-C10-N11-H38 -176°; C8-C9-C13-C14 77°; hydrogen bond N11-H···N23 2.06 Å; hydrogen bond N19-H···O12 2.00 Å                                    0.00
2          C1-O2-C3-C4 -178°; O2-C3-C4-C5 -178°; C8-C9-C10-N11 9°; C9-C10-N11-H38 -4°; C8-C9-C13-C14 53°                                                                                                         0.13
3          C1-O2-C3-C4 72°; O2-C3-C4-C5 173°; C8-C9-C10-N11 -168°; C9-C10-N11-H38 -3°; C8-C9-C13-C14 70°; hydrogen bond N19-H···O12 1.96 Å; hydrogen bond N23-H···O2 2.24 Å                                      0.76
4          C1-O2-C3-C4 72°; O2-C3-C4-C5 171°; C8-C9-C10-N11 -61°; C9-C10-N11-H38 -174°; C8-C9-C13-C14 -55°; hydrogen bond N11-H···N23 2.08 Å; hydrogen bond N19-H···O12 2.02 Å; hydrogen bond N23-H···O2 2.15 Å  2.92
5          C1-O2-C3-C4 78°; O2-C3-C4-C5 179°; C8-C9-C10-N11 -12°; C9-C10-N11-H38 -11°; C8-C9-C13-C14 -74°; hydrogen bond N19-H···O12 1.97 Å                                                                      2.97

## C1CC[C@@H]2C[C@@H]3NCC[C@H]3N[C@H]2CC1

conformer  shape                                                                                  ΔE (kcal/mol)
1          C3 on C4 equatorial; N7 on C6 equatorial; C9 on C10 equatorial; C13 on C12 equatorial  0.00
2          C3 on C4 equatorial; N7 on C6 equatorial; C9 on C10 equatorial; C13 on C12 equatorial  0.89
3          C3 on C4 equatorial; N7 on C6 equatorial; C9 on C10 equatorial; C13 on C12 equatorial  0.94
4          C3 on C4 equatorial; N7 on C6 equatorial; C9 on C10 equatorial; C13 on C12 equatorial  1.88
5          C3 on C4 equatorial; N7 on C6 equatorial; C9 on C10 equatorial; C13 on C12 equatorial  2.93

## O=Cc1nnccc1Cc1[nH]nnc1CCO

conformer  shape                                                                                                                                                                 ΔE (kcal/mol)
1          O1-C2-C3-N4 -164°; C7-C8-C9-C10 89°; C8-C9-C10-N11 78°; N13-C14-C15-C16 -71°; C14-C15-C16-O17 -61°; hydrogen bond N11-H···O1 2.08 Å                                   0.00
2          O1-C2-C3-N4 -173°; C7-C8-C9-C10 95°; C8-C9-C10-N11 91°; N13-C14-C15-C16 30°; C14-C15-C16-O17 -67°; hydrogen bond N11-H···O1 2.11 Å; hydrogen bond O17-H···N13 2.06 Å  0.02
3          O1-C2-C3-N4 163°; C7-C8-C9-C10 -88°; C8-C9-C10-N11 -75°; N13-C14-C15-C16 72°; C14-C15-C16-O17 69°; hydrogen bond N11-H···O1 2.09 Å                                    0.45
4          O1-C2-C3-N4 -172°; C7-C8-C9-C10 96°; C8-C9-C10-N11 88°; N13-C14-C15-C16 -15°; C14-C15-C16-O17 65°; hydrogen bond N11-H···O1 2.08 Å; hydrogen bond O17-H···N13 2.08 Å  0.46
5          O1-C2-C3-N4 -179°; C7-C8-C9-C10 100°; C8-C9-C10-N11 107°; N13-C14-C15-C16 106°; C14-C15-C16-O17 72°; hydrogen bond N11-H···O1 2.25 Å                                  0.75